Conformers of C(=C/c1cccc2cnccc12)/COc1nnno1 (calculated, gas phase, atoms numbered as in the SMILES, hydrogens last, from a machine-learned potential, ±0.1 kcal/mol)

conformer: shape, energy above the lowest (kcal/mol)
1: C1-C2-C3-C4 -47°; C2-C1-C13-O14 97°; C1-C13-O14-C15 75°; C13-O14-C15-N16 1°, 0.00
2: C1-C2-C3-C4 -49°; C2-C1-C13-O14 101°; C1-C13-O14-C15 177°; C13-O14-C15-N16 0°, 0.51
3: C1-C2-C3-C4 -121°; C2-C1-C13-O14 -119°; C1-C13-O14-C15 179°; C13-O14-C15-N16 2°, 1.09
4: C1-C2-C3-C4 -120°; C2-C1-C13-O14 -116°; C1-C13-O14-C15 -77°; C13-O14-C15-N16 0°, 1.18
5: C1-C2-C3-C4 -73°; C2-C1-C13-O14 -31°; C1-C13-O14-C15 -71°; C13-O14-C15-N16 -3°, 1.71